# Conformers (computed, gas phase, atoms numbered as in the SMILES, hydrogens last, ±0.004 eV)

## CNc1nnc(F)s1

conformer  shape              energy above the lowest (eV)
1          C1-N2-C3-N4 11°    0.000
2          C1-N2-C3-N4 -154°  0.021

## CNc1nnc(NO)o1

conformer  shape                                                     energy above the lowest (eV)
1          C1-N2-C3-N4 -12°; N5-C6-N7-O8 -122°; C6-N7-O8-H15 -121°   0.000
2          C1-N2-C3-N4 -14°; N5-C6-N7-O8 121°; C6-N7-O8-H15 122°     0.008
3          C1-N2-C3-N4 -147°; N5-C6-N7-O8 -122°; C6-N7-O8-H15 -121°  0.047
4          C1-N2-C3-N4 -150°; N5-C6-N7-O8 119°; C6-N7-O8-H15 122°    0.058
5          C1-N2-C3-N4 12°; N5-C6-N7-O8 29°; C6-N7-O8-H15 -103°      0.116

## CNc1nnc(Oc2cccc3cccc(OC(F)(F)F)c23)[nH]1

conformer  shape                                                                                            energy above the lowest (eV)
1          C1-N2-C3-N4 5°; N5-C6-O7-C8 -12°; C6-O7-C8-C9 103°; C15-C16-O17-C18 84°; C16-O17-C18-F19 169°    0.000
2          C1-N2-C3-N4 123°; N5-C6-O7-C8 -13°; C6-O7-C8-C9 105°; C15-C16-O17-C18 84°; C16-O17-C18-F19 50°   0.024
3          C1-N2-C3-N4 -129°; N5-C6-O7-C8 -12°; C6-O7-C8-C9 104°; C15-C16-O17-C18 84°; C16-O17-C18-F19 48°  0.028
4          C1-N2-C3-N4 -6°; N5-C6-O7-C8 -18°; C6-O7-C8-C9 60°; C15-C16-O17-C18 83°; C16-O17-C18-F19 42°     0.033
5          C1-N2-C3-N4 5°; N5-C6-O7-C8 -2°; C6-O7-C8-C9 105°; C15-C16-O17-C18 -34°; C16-O17-C18-F19 -165°   0.047

## CNc1nnc(S(=O)(=O)[C@@H]2C[C@@H]3[C@@H](NC[C@H]3S(C)(=O)=O)N2)[nH]1

conformer  shape                                                                                                          energy above the lowest (eV)
1          C1-N2-C3-N4 -11°; N5-C6-S7-O8 -168°; C6-S7-C10-C11 176°; C15-C16-S17-C18 -72°                                  0.000
2          C1-N2-C3-N4 -155°; N5-C6-S7-O8 -43°; C6-S7-C10-C11 49°; C15-C16-S17-C18 60°                                    0.001
3          C1-N2-C3-N4 9°; N5-C6-S7-O8 62°; C6-S7-C10-C11 -73°; C15-C16-S17-C18 63°                                       0.060
4          C1-N2-C3-N4 -156°; N5-C6-S7-O8 61°; C6-S7-C10-C11 177°; C15-C16-S17-C18 -62°; hydrogen bond N21-H···N5 2.26 Å  0.141
5          C1-N2-C3-N4 156°; N5-C6-S7-O8 65°; C6-S7-C10-C11 178°; C15-C16-S17-C18 178°; hydrogen bond N21-H···N5 2.26 Å   0.149

## CNc1nnc(S(=O)(=O)[C@@H]2C[C@H]3[C@@H](NC[C@@H]3S(C)(=O)=O)N2)[nH]1

conformer  shape                                                                                                           energy above the lowest (eV)
1          C1-N2-C3-N4 9°; N5-C6-S7-O8 47°; C6-S7-C10-C11 60°; C15-C16-S17-C18 179°                                        0.000
2          C1-N2-C3-N4 -10°; N5-C6-S7-O8 55°; C6-S7-C10-C11 178°; C15-C16-S17-C18 68°; hydrogen bond N21-H···N5 2.26 Å     0.013
3          C1-N2-C3-N4 -12°; N5-C6-S7-O8 175°; C6-S7-C10-C11 73°; C15-C16-S17-C18 174°                                     0.029
4          C1-N2-C3-N4 -155°; N5-C6-S7-O8 57°; C6-S7-C10-C11 179°; C15-C16-S17-C18 69°; hydrogen bond N21-H···N5 2.28 Å    0.030
5          C1-N2-C3-N4 -157°; N5-C6-S7-O8 58°; C6-S7-C10-C11 179°; C15-C16-S17-C18 -178°; hydrogen bond N21-H···N5 2.28 Å  0.041

## CNc1nnc(S)[nH]1

conformer  shape                                 energy above the lowest (eV)
1          C1-N2-C3-N4 -5°; N5-C6-S7-H13 -3°     0.000
2          C1-N2-C3-N4 8°; N5-C6-S7-H13 95°      0.006
3          C1-N2-C3-N4 -146°; N5-C6-S7-H13 -95°  0.031
4          C1-N2-C3-N4 -137°; N5-C6-S7-H13 -1°   0.034